**Computed enthalpies of isomers of C11H16Cl2N6O4 (isolated molecules, 298.15 K, machine-learned potential, ±0.014 eV)**

| isomer | ΔH relative to the lowest isomer listed (eV) |
| --- | --- |
| NC[C@@H]1C[C@@H](Cl)NC[C@H]1CNc1c(Cl)nc([N+](=O)[O-])n1C(=O)O | 0.000 |
| NC[C@@H]1C[C@H](Cl)NC[C@H]1CNc1c(Cl)nc([N+](=O)[O-])n1C(=O)O | 0.200 |
| NC[C@@H]1C[C@H](Cl)NC[C@@H]1CNc1c(Cl)nc([N+](=O)[O-])n1C(=O)O | 0.215 |
| NC[C@@H]1C[C@@H](Cl)NC[C@@H]1CNc1c(Cl)nc([N+](=O)[O-])n1C(=O)O | 0.303 |